## Acidities, computed (isolated molecules, 298.15 K, machine-learned potential, ±2 kJ/mol)

### COCC=C(C)c1ccc(N)cc1

{"ion_formed": "COCC=C(C)c1ccc([NH-])cc1", "atom": "N", "deprotonation_enthalpy_kj_per_mol": 1507.8}

### O=NOCC(O)CCO

{"ion_formed": "O=NOCC([O-])CCO", "atom": "O", "deprotonation_enthalpy_kj_per_mol": 1469.7}
{"ion_formed": "O=NOCC(O)CC[O-]", "atom": "O", "deprotonation_enthalpy_kj_per_mol": 1480.1}